## Calculated geometry and vibrations (isolated molecules, Å, at the energy minimum)

### CC(=N)OCS, C3H7NOS

Frequencies (harmonic, cm-1): 89, 124, 137, 294, 336, 358, 459, 575, 631, 720, 796, 855, 878, 988, 1064, 1073, 1079, 1120, 1306, 1342, 1392, 1430, 1471, 1482, 1493, 1711, 2714, 3059, 3104, 3136, 3158, 3176, 3535
Zero-point energy: 64.5 kcal/mol
Entropy at 298.15 K (vibrations below 60 cm^-1 counted as 60): 350.0 J/(mol K)
Rotational constants (GHz): 6.313, 1.646, 1.512

13
CC(=N)OCS
H 0.6639 -0.3480 -2.5824
H 0.6203 0.6568 1.9149
H -0.1552 -1.6844 1.9509
H -1.0501 -0.1249 -2.1799
S -1.1635 -0.8869 2.3185
H 0.0215 1.2678 -2.2207
N 1.1425 -0.7259 0.0184
C -0.0366 0.2109 -1.9690
H 1.6814 -1.1951 -0.7001
H -0.9758 1.4474 2.0781
C 0.2598 0.0139 -0.5164
C -0.4307 0.6144 1.6479
O -0.5774 0.7539 0.2397

### CP(C)(=O)CCCCCl, C6H14ClOP

Frequencies (harmonic, cm-1): 32, 38, 83, 128, 169, 177, 194, 212, 239, 265, 282, 325, 351, 409, 510, 649, 678, 714, 743, 781, 792, 834, 864, 893, 922, 952, 989, 1033, 1048, 1110, 1134, 1191, 1240, 1252, 1300, 1325, 1327, 1338, 1343, 1357, 1418, 1448, 1458, 1463, 1467, 1477, 1491, 1495, 1510, 3024, 3028, 3041, 3043, 3045, 3077, 3080, 3088, 3100, 3135, 3139, 3141, 3143, 3152
Zero-point energy: 122.5 kcal/mol
Entropy at 298.15 K (vibrations below 60 cm^-1 counted as 60): 456.0 J/(mol K)
Rotational constants (GHz): 2.873, 0.426, 0.419

23
CP(C)(=O)CCCCCl
O -2.0050 -0.0784 -0.4217
C 0.7202 -1.6785 -0.9319
C 1.2030 -3.0635 -0.5677
H 2.2826 -0.5567 0.0211
C -1.1737 1.1109 1.9100
H 1.0569 -1.4341 -1.9418
H -0.5259 1.9062 2.2767
H -2.2010 1.3131 2.2094
H -0.8690 0.1631 2.3503
H 0.7351 0.9758 -1.3688
C 1.1935 -0.6033 0.0381
H -1.4488 2.6536 -1.5587
H 0.9210 -3.3326 0.4471
Cl 2.9924 -3.1941 -0.6389
H 0.9140 -0.8856 1.0576
H -0.8570 3.3839 -0.0500
P -1.1224 0.9809 0.1124
C 0.6299 0.7801 -0.2982
H 0.8210 -3.8121 -1.2542
H -2.5527 2.8686 -0.1942
H -0.3714 -1.6970 -0.9490
C -1.5263 2.6357 -0.4731
H 1.1834 1.5637 0.2254

### C#CCC[C@@H](C)OC(=O)CCc1ccccc1, C15H18O2

Frequencies (harmonic, cm-1): 25, 40, 49, 67, 78, 95, 119, 125, 144, 179, 215, 241, 251, 303, 336, 340, 354, 411, 417, 437, 489, 499, 564, 595, 628, 630, 636, 643, 711, 721, 764, 771, 783, 844, 860, 884, 922, 949, 950, 970, 978, 988, 1004, 1005, 1015, 1020, 1045, 1051, 1101, 1104, 1134, 1166, 1176, 1182, 1200, 1225, 1233, 1234, 1266, 1296, 1324, 1333, 1358, 1371, 1376, 1383, 1398, 1411, 1426, 1479, 1480, 1487, 1494, 1496, 1498, 1513, 1533, 1632, 1654, 1784, 2173, 3045, 3052, 3055, 3056, 3064, 3086, 3089, 3108, 3111, 3129, 3132, 3136, 3165, 3178, 3188, 3197, 3210, 3464
Zero-point energy: 185.2 kcal/mol
Entropy at 298.15 K (vibrations below 60 cm^-1 counted as 60): 552.9 J/(mol K)
Rotational constants (GHz): 0.516, 0.480, 0.297

35
C#CCC[C@@H](C)OC(=O)CCc1ccccc1
C -2.4591 -0.6827 0.8350
H 1.3388 1.7976 -2.3057
C -1.0369 -1.9307 2.3178
H 1.9025 -2.1284 -0.6731
C 1.2370 -2.0571 -1.5304
H 1.0527 2.1627 1.4584
C 2.7236 2.3024 -0.7413
C -1.9841 2.8746 2.1063
C 1.4620 1.6315 -1.2363
C -2.0604 -1.0086 2.1261
C -1.8345 -1.2732 -0.2585
H 3.5772 1.9876 -1.3379
H -0.6662 1.6130 -1.0125
H 0.1282 -3.8402 -1.0838
H 0.3824 -3.2358 1.3774
H -0.7098 -2.7148 -2.1496
H -3.2459 0.0417 0.6798
C 0.9750 -0.6075 -1.8464
C 0.1914 2.0837 -0.5325
H 1.7341 -2.4965 -2.3963
O 1.6637 0.2115 -1.0367
C -0.0842 -2.7857 -1.2607
H 0.1493 0.6935 1.1236
C -1.0139 2.3631 1.6051
H -2.5367 -0.5400 2.9752
C 0.1604 1.7736 0.9664
H 2.6227 3.3838 -0.8221
C -0.4141 -2.5183 1.2223
C -0.8048 -2.1972 -0.0780
H 2.9242 2.0482 0.2976
H -2.1374 -1.0109 -1.2640
H -2.8366 3.3195 2.5552
H 0.0937 3.1604 -0.6835
O 0.2293 -0.2293 -2.7156
H -0.7236 -2.1917 3.3190